Dissociation curves of C[S@@](=O)CBr and c1ccccc1, S···C, calculated (isolated molecules, molecules kept rigid in the shapes that they have in contact, zero with the same shapes far apart, from a machine-learned potential, ±0.4 kJ/mol)

distance (Å),interaction energy (kJ/mol)
3.06,-11
3.26,-22
3.46,-24
3.66,-23
3.86,-20
4.16,-16
4.46,-12
4.96,-7
5.46,-4
6.46,-2
7.46,-1
9.46,0